## Reaction enthalpies from bond strengths (calculated, isolated molecules, 298.15 K, bond dissociation enthalpies in kcal/mol, ±0.5 kcal/mol)

C#CCN=CCCl + hydrogen bromide (Br) -> C#CCBr + N=CCCl
Broken: C-N in C#CCN=CCCl 62.8, Br-H in hydrogen bromide (Br) 87.2
Formed: C-Br in C#CCBr 56.5, N-H in N=CCCl 91.5
ΔH = 150.0 - 148.0 = 2.0 kcal/mol